## Enthalpies of isomers of C14H18O3, computed (gas phase, 298.15 K, ±0.012 eV)

isomer: relative enthalpy (eV)
C=CO[C@@H](/C=C/c1ccc(OC)cc1)CCO: 0.000
C=CO[C@@H](/C=C\c1ccc(OC)cc1)CCO: 0.065